## Interaction energies, calculated (gas phase, molecules kept rigid in the shapes that they have in contact, zero with the same shapes far apart, machine-learned potential, ±0.004 eV)

### c1cc[nH+]cc1 and C[N+](=O)[O-], H···O

distance (Å): energy (eV)
- 1.41: -0.517
- 1.61: -0.806
- 1.81: -0.868
- 2.01: -0.833
- 2.21: -0.762
- 2.51: -0.646
- 2.81: -0.544
- 3.31: -0.417
- 3.81: -0.330
- 4.81: -0.225
- 5.81: -0.162
- 7.81: -0.097

### C/C(O)=C/CF and c1ccncc1, H···N

- 1.44: -0.210
- 1.64: -0.479
- 1.84: -0.538
- 2.04: -0.505
- 2.24: -0.439
- 2.54: -0.332
- 2.84: -0.241
- 3.34: -0.139
- 3.84: -0.080
- 4.84: -0.029
- 5.84: -0.011
- 7.84: -0.003

### CC(=O)Br and CS, Br···S

- 3.58: -0.134
- 3.78: -0.184
- 3.98: -0.196
- 4.18: -0.188
- 4.38: -0.170
- 4.68: -0.138
- 4.98: -0.109
- 5.48: -0.071
- 5.98: -0.046
- 6.98: -0.021
- 7.98: -0.011
- 9.98: -0.004

### N=C(O)CN and Cc1ccccc1, C···C

- 3.00: -0.135
- 3.20: -0.243
- 3.40: -0.268
- 3.60: -0.254
- 3.80: -0.225
- 4.10: -0.176
- 4.40: -0.134
- 4.90: -0.083
- 5.40: -0.052
- 6.40: -0.023
- 7.40: -0.012
- 9.40: -0.004